# Bonds broken and formed, calculated (isolated molecules, 298.15 K, bond dissociation enthalpies in kcal/mol, ±0.5 kcal/mol)

C=CC=NSC + [H][H] → C + C=CC=NS: ΔH -11.4 kcal/mol
  broken: C-S in C=CC=NSC 64.9, H-H in [H][H] 104.1
  formed: C-H in C 104.7, S-H in C=CC=NS 75.7

O=C(O)CC=NCCl + [H][H] → Cl + CN=CCC(=O)O: ΔH -16.5 kcal/mol
  broken: Cl-C in O=C(O)CC=NCCl 71.6, H-H in [H][H] 104.1
  formed: Cl-H in Cl 103.0, C-H in CN=CCC(=O)O 89.2

CC(=O)C=C(C)O + CCl → COC(C)=CC(C)=O + Cl: ΔH 12.9 kcal/mol
  broken: O-H in CC(=O)C=C(C)O 95.5, C-Cl in CCl 83.6
  formed: O-C in COC(C)=CC(C)=O 63.2, H-Cl in Cl 103.0

CB(C)CC1CCC1 + S → SCC1CCC1 + CBC: ΔH 12.8 kcal/mol
  broken: C-B in CB(C)CC1CCC1 100.2, S-H in S 90.9
  formed: C-S in SCC1CCC1 74.5, B-H in CBC 103.8